# Calculated reaction enthalpies from bond strengths (gas phase, 298.15 K, bond dissociation enthalpies in kcal/mol, from a machine-learned potential, ±0.6 kcal/mol)

CC(=O)c1nc2ccc(CO)cc2[nH]1 + chloromethane (CCl) -> methane (C) + O=C(CCl)c1nc2ccc(CO)cc2[nH]1
Broken: H-C in CC(=O)c1nc2ccc(CO)cc2[nH]1 95.3, C-Cl in chloromethane (CCl) 83.6
Formed: H-C in methane (C) 104.7, C-Cl in O=C(CCl)c1nc2ccc(CO)cc2[nH]1 73.9
ΔH = 178.9 - 178.6 = 0.3 kcal/mol